Enthalpies of homolysis of C=CC(=O)CC(C)=O (calculated, gas phase, 298.15 K, ±0.5 kcal/mol)

bond,radicals formed,enthalpy of homolysis (kcal/mol)
C-C,[CH]=C (vinyl radical) + CC(=O)C[C]=O,96.4
C-C,C=C[C]=O + [CH2]C(C)=O,77.5
C-C,[CH2]C(=O)C=C + C[C]=O (acetyl radical),77.7
C-C,C=CC(=O)C[C]=O + [CH3] (methyl radical),86.1
C-H,[CH]=CC(=O)CC(C)=O + [H] (hydrogen atom),110.9
C-H,C=[C]C(=O)CC(C)=O + [H] (hydrogen atom),108.9
C-H,C=CC(=O)[CH]C(C)=O + [H] (hydrogen atom),92.5
C-H,[CH2]C(=O)CC(=O)C=C + [H] (hydrogen atom),96.0